Calculated conformers of C=C[C@H](C=O)C[C@H](C=C)C(F)F (isolated molecules, atoms numbered as in the SMILES, hydrogens last, ±0.004 eV)

| conformer | shape | energy above the lowest (eV) |
| --- | --- | --- |
| 1 | C1-C2-C3-C4 -109°; C2-C3-C4-O5 -119°; C2-C3-C6-C7 -63°; C3-C6-C7-C8 -64°; C6-C7-C8-C9 119° | 0.000 |
| 2 | C1-C2-C3-C4 -107°; C2-C3-C4-O5 -98°; C2-C3-C6-C7 -157°; C3-C6-C7-C8 -56°; C6-C7-C8-C9 118° | 0.040 |
| 3 | C1-C2-C3-C4 -107°; C2-C3-C4-O5 -110°; C2-C3-C6-C7 -153°; C3-C6-C7-C8 67°; C6-C7-C8-C9 11° | 0.047 |
| 4 | C1-C2-C3-C4 117°; C2-C3-C4-O5 -134°; C2-C3-C6-C7 -73°; C3-C6-C7-C8 -68°; C6-C7-C8-C9 119° | 0.047 |
| 5 | C1-C2-C3-C4 -109°; C2-C3-C4-O5 -106°; C2-C3-C6-C7 179°; C3-C6-C7-C8 -177°; C6-C7-C8-C9 -108° | 0.049 |